## Calculated enthalpies of homolysis of OC([SiH3])CCl (isolated molecules, 298.15 K, machine-learned potential, ±0.017 eV)

bond: radicals formed, enthalpy of homolysis (eV)
- C-Si: O[CH]CCl + [SiH3], 3.317
- C-C: O[CH][SiH3] + [CH2]Cl, 3.499
- C-Cl: [CH2]C(O)[SiH3] + [Cl] (chlorine atom), 3.637
- C-H: O[C]([SiH3])CCl + [H] (hydrogen atom), 3.834
- C-O: [OH] (hydroxyl radical) + [SiH3][CH]CCl, 3.898
- Si-H: OC([SiH2])CCl + [H] (hydrogen atom), 4.010
- C-H: OC([SiH3])[CH]Cl + [H] (hydrogen atom), 4.273
- O-H: [O]C([SiH3])CCl + [H] (hydrogen atom), 4.308